Bonds broken and formed, calculated (isolated molecules, 298.15 K, bond dissociation enthalpies in kcal/mol, machine-learned potential, ±0.5 kcal/mol):

FC1C=COC=C1 + hydrogen bromide, Br -> BrC1C=COC=C1 + hydrogen fluoride, F: ΔH -6.4 kcal/mol
  broken: C-F in FC1C=COC=C1 91.0, Br-H in hydrogen bromide, Br 87.2
  formed: C-Br in BrC1C=COC=C1 48.3, F-H in hydrogen fluoride, F 136.3